Bond lengths and angles (computed, isolated molecules, atoms numbered as in the SMILES, hydrogens last)

C#CCc1ncccc1[Si](C)(C)C:

bond: length (Å)
- C1#C2: 1.206
- C2-C3: 1.462
- C3-C4: 1.516
- C4:N5: 1.337
- N5:C6: 1.335
- C6:C7: 1.384
- C7:C8: 1.388
- C8:C9: 1.400
- C9-Si10: 1.891
- Si10-C11: 1.868
- Si10-C12: 1.866
- Si10-C13: 1.872
- C9:C4: 1.409
- C1-H14: 1.062
- C3-H15: 1.088
- C3-H16: 1.090
- C6-H17: 1.082
- C7-H18: 1.080
- C8-H19: 1.082
- C11-H20: 1.089
- C11-H21: 1.091
- C11-H22: 1.092
- C12-H23: 1.091
- C12-H24: 1.089
- C12-H25: 1.092
- C13-H26: 1.091
- C13-H27: 1.090
- C13-H28: 1.092

angle: value (degrees)
- C1-C2-C3: 179.7
- C2-C3-C4: 113.0
- C3-C4-N5: 113.5
- C3-C4-C9: 122.5
- N5-C4-C9: 124.0
- C4-N5-C6: 118.3
- N5-C6-C7: 123.1
- C6-C7-C8: 117.9
- C7-C8-C9: 121.0
- C8-C9-Si10: 116.5
- C8-C9-C4: 115.6
- Si10-C9-C4: 127.9
- C9-Si10-C11: 113.9
- C9-Si10-C12: 109.2

3-ethynylpyridine (C#Cc1cccnc1):

bond: length (Å)
- C1#C2: 1.207
- C2-C3: 1.429
- C3:C4: 1.395
- C4:C5: 1.385
- C5:C6: 1.390
- C6:N7: 1.336
- N7:C8: 1.331
- C8:C3: 1.399
- C1-H9: 1.062
- C4-H10: 1.080
- C5-H11: 1.080
- C6-H12: 1.082
- C8-H13: 1.082

angle: value (degrees)
- C1-C2-C3: 179.8
- C2-C3-C4: 121.5
- C2-C3-C8: 120.5
- C4-C3-C8: 118.0
- C3-C4-C5: 118.6
- C4-C5-C6: 118.8
- C5-C6-N7: 123.6
- C6-N7-C8: 117.3
- N7-C8-C3: 123.8

C#Cc1cccnc1C#N:

bond: length (Å)
- C1#C2: 1.206
- C2-C3: 1.425
- C3:C4: 1.397
- C4:C5: 1.383
- C5:C6: 1.392
- C6:N7: 1.331
- N7:C8: 1.335
- C8-C9: 1.442
- C9#N10: 1.157
- C8:C3: 1.404
- C1-H11: 1.062
- C4-H12: 1.080
- C5-H13: 1.079
- C6-H14: 1.081

angle: value (degrees)
- C1-C2-C3: 179.5
- C2-C3-C4: 121.5
- C2-C3-C8: 121.3
- C4-C3-C8: 117.2
- C3-C4-C5: 119.1
- C4-C5-C6: 118.8
- C5-C6-N7: 123.5
- C6-N7-C8: 117.3
- N7-C8-C9: 116.3
- N7-C8-C3: 124.2
- C9-C8-C3: 119.5
- C8-C9-N10: 178.7

C#Cc1cccnc1C(=O)OO:

bond: length (Å)
- C1#C2: 1.206
- C2-C3: 1.427
- C3:C4: 1.400
- C4:C5: 1.382
- C5:C6: 1.392
- C6:N7: 1.329
- N7:C8: 1.334
- C8-C9: 1.493
- C9=O10: 1.207
- C9-O11: 1.342
- O11-O12: 1.436
- C8:C3: 1.404
- C1-H13: 1.062
- C4-H14: 1.080
- C5-H15: 1.080
- C6-H16: 1.082
- O12-H17: 0.981

angle: value (degrees)
- C1-C2-C3: 175.4
- C2-C3-C4: 118.9
- C2-C3-C8: 124.2
- C4-C3-C8: 116.9
- C3-C4-C5: 119.6
- C4-C5-C6: 118.6
- C5-C6-N7: 123.1
- C6-N7-C8: 118.1
- N7-C8-C9: 115.9
- N7-C8-C3: 123.7
- C9-C8-C3: 120.3
- C8-C9-O10: 125.9
- C8-C9-O11: 111.5
- O10-C9-O11: 122.6

C#Cc1cccnc1[C@@H]1CO1:

bond: length (Å)
- C1#C2: 1.207
- C2-C3: 1.430
- C3:C4: 1.398
- C4:C5: 1.382
- C5:C6: 1.391
- C6:N7: 1.330
- N7:C8: 1.335
- C8-C9: 1.487
- C9-C10: 1.463
- C10-O11: 1.425
- C8:C3: 1.404
- O11-C9: 1.431
- C1-H12: 1.062
- C4-H13: 1.080
- C5-H14: 1.080
- C6-H15: 1.082
- C9-H16: 1.082
- C10-H17: 1.082
- C10-H18: 1.081

angle: value (degrees)
- C1-C2-C3: 178.7
- C2-C3-C4: 119.9
- C2-C3-C8: 121.9
- C4-C3-C8: 118.2
- C3-C4-C5: 119.1
- C4-C5-C6: 118.3
- C5-C6-N7: 123.5
- C6-N7-C8: 118.4
- N7-C8-C9: 116.7
- N7-C8-C3: 122.5
- C9-C8-C3: 120.8
- C8-C9-C10: 120.5
- C8-C9-O11: 115.7
- C10-C9-O11: 59.0